Calculated interaction energies (isolated molecules, molecules kept rigid in the shapes that they have in contact, zero with the same shapes far apart, machine-learned potential, ±0.4 kJ/mol):

N/C=C/[N+](=O)[O-] and CS, C···S:

{"distance_angstrom": 3.18, "energy_kj_per_mol": -14}
{"distance_angstrom": 3.38, "energy_kj_per_mol": -22}
{"distance_angstrom": 3.58, "energy_kj_per_mol": -24}
{"distance_angstrom": 3.78, "energy_kj_per_mol": -23}
{"distance_angstrom": 3.98, "energy_kj_per_mol": -20}
{"distance_angstrom": 4.28, "energy_kj_per_mol": -16}
{"distance_angstrom": 4.58, "energy_kj_per_mol": -13}
{"distance_angstrom": 5.08, "energy_kj_per_mol": -8}
{"distance_angstrom": 5.58, "energy_kj_per_mol": -6}
{"distance_angstrom": 6.58, "energy_kj_per_mol": -3}
{"distance_angstrom": 7.58, "energy_kj_per_mol": -2}
{"distance_angstrom": 9.58, "energy_kj_per_mol": -1}

O=C1C[C@@H]1CCl and C1CCOC1, C···O:

{"distance_angstrom": 2.75, "energy_kj_per_mol": -18}
{"distance_angstrom": 2.95, "energy_kj_per_mol": -27}
{"distance_angstrom": 3.15, "energy_kj_per_mol": -29}
{"distance_angstrom": 3.35, "energy_kj_per_mol": -28}
{"distance_angstrom": 3.55, "energy_kj_per_mol": -25}
{"distance_angstrom": 3.85, "energy_kj_per_mol": -20}
{"distance_angstrom": 4.15, "energy_kj_per_mol": -16}
{"distance_angstrom": 4.65, "energy_kj_per_mol": -10}
{"distance_angstrom": 5.15, "energy_kj_per_mol": -6}
{"distance_angstrom": 6.15, "energy_kj_per_mol": -3}
{"distance_angstrom": 7.15, "energy_kj_per_mol": -1}
{"distance_angstrom": 9.15, "energy_kj_per_mol": 0}

CSCC=S and C#C, S···C:

{"distance_angstrom": 3.44, "energy_kj_per_mol": -8}
{"distance_angstrom": 3.64, "energy_kj_per_mol": -12}
{"distance_angstrom": 3.84, "energy_kj_per_mol": -13}
{"distance_angstrom": 4.04, "energy_kj_per_mol": -13}
{"distance_angstrom": 4.24, "energy_kj_per_mol": -11}
{"distance_angstrom": 4.54, "energy_kj_per_mol": -9}
{"distance_angstrom": 4.84, "energy_kj_per_mol": -7}
{"distance_angstrom": 5.34, "energy_kj_per_mol": -4}
{"distance_angstrom": 5.84, "energy_kj_per_mol": -3}
{"distance_angstrom": 6.84, "energy_kj_per_mol": -1}
{"distance_angstrom": 7.84, "energy_kj_per_mol": 0}
{"distance_angstrom": 9.84, "energy_kj_per_mol": 0}

NCC[C@@H](O)F and CC(=O)O, O···H:

{"distance_angstrom": 1.42, "energy_kj_per_mol": -21}
{"distance_angstrom": 1.62, "energy_kj_per_mol": -50}
{"distance_angstrom": 1.82, "energy_kj_per_mol": -56}
{"distance_angstrom": 2.02, "energy_kj_per_mol": -53}
{"distance_angstrom": 2.22, "energy_kj_per_mol": -46}
{"distance_angstrom": 2.52, "energy_kj_per_mol": -36}
{"distance_angstrom": 2.82, "energy_kj_per_mol": -27}
{"distance_angstrom": 3.32, "energy_kj_per_mol": -17}
{"distance_angstrom": 3.82, "energy_kj_per_mol": -11}
{"distance_angstrom": 4.82, "energy_kj_per_mol": -5}
{"distance_angstrom": 5.82, "energy_kj_per_mol": -3}
{"distance_angstrom": 7.82, "energy_kj_per_mol": -1}

SCCBr and C#C, Br···C:

{"distance_angstrom": 3.40, "energy_kj_per_mol": -9}
{"distance_angstrom": 3.60, "energy_kj_per_mol": -14}
{"distance_angstrom": 3.80, "energy_kj_per_mol": -15}
{"distance_angstrom": 4.00, "energy_kj_per_mol": -14}
{"distance_angstrom": 4.20, "energy_kj_per_mol": -13}
{"distance_angstrom": 4.50, "energy_kj_per_mol": -10}
{"distance_angstrom": 4.80, "energy_kj_per_mol": -8}
{"distance_angstrom": 5.30, "energy_kj_per_mol": -5}
{"distance_angstrom": 5.80, "energy_kj_per_mol": -3}
{"distance_angstrom": 6.80, "energy_kj_per_mol": -1}
{"distance_angstrom": 7.80, "energy_kj_per_mol": -1}
{"distance_angstrom": 9.80, "energy_kj_per_mol": 0}

ClC/C=C/CBr and c1ccccc1, Br···C:

{"distance_angstrom": 3.64, "energy_kj_per_mol": -19}
{"distance_angstrom": 3.84, "energy_kj_per_mol": -23}
{"distance_angstrom": 4.04, "energy_kj_per_mol": -24}
{"distance_angstrom": 4.24, "energy_kj_per_mol": -23}
{"distance_angstrom": 4.44, "energy_kj_per_mol": -21}
{"distance_angstrom": 4.74, "energy_kj_per_mol": -19}
{"distance_angstrom": 5.04, "energy_kj_per_mol": -16}
{"distance_angstrom": 5.54, "energy_kj_per_mol": -12}
{"distance_angstrom": 6.04, "energy_kj_per_mol": -9}
{"distance_angstrom": 7.04, "energy_kj_per_mol": -4}
{"distance_angstrom": 8.04, "energy_kj_per_mol": -2}
{"distance_angstrom": 10.04, "energy_kj_per_mol": 0}